Calculated reaction energies (isolated molecules, 298.15 K, ±2 kJ/mol):

{"reaction": "C=CCSCC(C)(C)C + Br → CC(Br)CSCC(C)(C)C", "type": "addition of hydrogen bromide to the C=C bond", "delta_h_kj_per_mol": -79}
{"reaction": "C=CCSCC(C)(C)C + BrBr → CC(C)(C)CSCC(Br)CBr", "type": "addition of bromine to the C=C bond", "delta_h_kj_per_mol": -116}
{"reaction": "C=CCSCC(N)=O + [H][H] → CCCSCC(N)=O", "type": "hydrogenation of the C=C bond", "delta_h_kj_per_mol": -122}
{"reaction": "C=CCSCC(N)=O + Br → CC(Br)CSCC(N)=O", "type": "addition of hydrogen bromide to the C=C bond", "delta_h_kj_per_mol": -74}
{"reaction": "C=CCSCC1CC1 + O → OCCCSCC1CC1", "type": "addition of water to the C=C bond", "delta_h_kj_per_mol": -36}
{"reaction": "C=CCSCC1CC1 + Cl → CC(Cl)CSCC1CC1", "type": "addition of hydrogen chloride to the C=C bond", "delta_h_kj_per_mol": -70}
{"reaction": "C=CCSCC=C + Br → C=CCSCC(C)Br", "type": "addition of hydrogen bromide to the C=C bond", "delta_h_kj_per_mol": -85}
{"reaction": "C=CCSCC=C + ClCl → C=CCSC(Cl)C=C + Cl", "type": "chlorination of a saturated carbon", "delta_h_kj_per_mol": -119}
{"reaction": "C=CCSCC=O + NO → C=CCSCC=NO + O", "type": "oxime formation", "delta_h_kj_per_mol": -50}
{"reaction": "C=CCSCC=O + OO → C=CCSCC(=O)O + O", "type": "oxidation of the C(=O)-H group with hydrogen peroxide", "delta_h_kj_per_mol": -365}
{"reaction": "C=CCSCCC + ClCl → C=CC(Cl)SCCC + Cl", "type": "chlorination of a saturated carbon", "delta_h_kj_per_mol": -116}
{"reaction": "C=CCSCCC + OO → C=CCS(=O)CCC + O", "type": "oxidation of the sulfur atom with hydrogen peroxide", "delta_h_kj_per_mol": -215}
{"reaction": "C=CCSCCO + OO → C=CCS(=O)CCO + O", "type": "oxidation of the sulfur atom with hydrogen peroxide", "delta_h_kj_per_mol": -223}
{"reaction": "C=CCSCCO + Cl → OCCSCCCCl", "type": "addition of hydrogen chloride to the C=C bond", "delta_h_kj_per_mol": -61}
{"reaction": "C=CCSCCc1ccccc1 + C → C=CC + CSCCc1ccccc1", "type": "exchange of groups with methane", "delta_h_kj_per_mol": 21}
{"reaction": "C=CCSCCc1ccccc1 + BrBr → BrCC(Br)CSCCc1ccccc1", "type": "addition of bromine to the C=C bond", "delta_h_kj_per_mol": -114}